**Conformers (computed, isolated molecules, atoms numbered as in the SMILES, hydrogens last, machine-learned potential, ±0.1 kcal/mol)**

CP(C)C1=C[C@@H](c2ccccc2)C1

{"conformer": "1", "shape": "C1-P2-C4-C5 -121°; C5-C6-C7-C8 36°", "relative_energy_kcal_per_mol": 0.00}
{"conformer": "2", "shape": "C1-P2-C4-C5 19°; C5-C6-C7-C8 42°", "relative_energy_kcal_per_mol": 0.21}
{"conformer": "3", "shape": "C1-P2-C4-C5 118°; C5-C6-C7-C8 -159°", "relative_energy_kcal_per_mol": 0.37}

CP(C)[C@@H]1C=C(C(C)(C)C)C1

{"conformer": "1", "shape": "C1-P2-C4-C5 37°; C5-C6-C7-C8 122°", "relative_energy_kcal_per_mol": 0.00}
{"conformer": "2", "shape": "C1-P2-C4-C5 -178°; C5-C6-C7-C8 120°", "relative_energy_kcal_per_mol": 0.02}

CP(C)[C@@H]1C=C(F)C1

{"conformer": "1", "shape": "C1-P2-C4-C5 -78°", "relative_energy_kcal_per_mol": 0.00}
{"conformer": "2", "shape": "C1-P2-C4-C5 38°", "relative_energy_kcal_per_mol": 0.32}

CP(C)[C@@H]1C=C([N+](=O)[O-])C1

{"conformer": "1", "shape": "C1-P2-C4-C5 -80°; C5-C6-N7-O8 -179°", "relative_energy_kcal_per_mol": 0.00}
{"conformer": "2", "shape": "C1-P2-C4-C5 59°; C5-C6-N7-O8 179°", "relative_energy_kcal_per_mol": 0.35}

CP(C)[C@@H]1C=C(c2ccc(C(F)(F)F)cc2)C1

{"conformer": "1", "shape": "C1-P2-C4-C5 37°; C5-C6-C7-C8 178°; C9-C10-C11-F12 91°", "relative_energy_kcal_per_mol": 0.00}
{"conformer": "2", "shape": "C1-P2-C4-C5 -79°; C5-C6-C7-C8 -1°; C9-C10-C11-F12 87°", "relative_energy_kcal_per_mol": 0.05}

CS(=O)(=O)C1=C[C@@H](C(=O)O)C1

{"conformer": "1", "shape": "C1-S2-C5-C6 -116°; C6-C7-C8-O9 93°; C7-C8-O10-H17 178°", "relative_energy_kcal_per_mol": 0.00}
{"conformer": "2", "shape": "C1-S2-C5-C6 -110°; C6-C7-C8-O9 13°; C7-C8-O10-H17 -177°", "relative_energy_kcal_per_mol": 0.46}
{"conformer": "3", "shape": "C1-S2-C5-C6 -7°; C6-C7-C8-O9 -4°; C7-C8-O10-H17 -179°", "relative_energy_kcal_per_mol": 1.45}
{"conformer": "4", "shape": "C1-S2-C5-C6 -10°; C6-C7-C8-O9 53°; C7-C8-O10-H17 180°", "relative_energy_kcal_per_mol": 2.16}